Electron affinities of radicals (computed, isolated molecules, 298.15 K, ±2 kJ/mol):

| radical | anion | electron affinity (kJ/mol) |
| --- | --- | --- |
| CCC1COC([O])C1 | CCC1COC([O-])C1 | 221 |
| CN(C)C1CC([NH])CO1 | CN(C)C1CC([NH-])CO1 | 108 |
| CN(C)C1CC([O])CO1 | CN(C)C1CC([O-])CO1 | 209 |